## Computed effects of one substituent (gas phase, 298.15 K, ±0.03 eV)

### Addition of methanol to the carbonyl group with CO

substituent: molecule | product | reaction enthalpy (eV)
methylsulfonyl: CS(=O)(=O)C(CC=O)COc1ccccc1 | COC(O)CC(COc1ccccc1)S(C)(=O)=O | -0.539
acetoxy: CC(=O)OC(CC=O)COc1ccccc1 | COC(O)CC(COc1ccccc1)OC(C)=O | -0.516
H: O=CCCCOc1ccccc1 | COC(O)CCCOc1ccccc1 | -0.491
chloromethyl: O=CCC(CCl)COc1ccccc1 | COC(O)CC(CCl)COc1ccccc1 | -0.451
2-hydroxyethyl: O=CCC(CCO)COc1ccccc1 | COC(O)CC(CCO)COc1ccccc1 | -0.444

### Bond dissociation enthalpy

substituent: molecule | product | bond dissociation enthalpy (eV)
dimethylamino: COC(=O)NC(=O)NN(C)C | COC(=O)N[C]=O + CN(C)[NH] | 3.477
2-thienyl: COC(=O)NC(=O)Nc1cccs1 | COC(=O)N[C]=O + [NH]c1cccs1 | 3.518
acetoxy: COC(=O)NC(=O)NOC(C)=O | COC(=O)N[C]=O + CC(=O)O[NH] | 3.614
fluoromethyl: COC(=O)NC(=O)NCF | COC(=O)N[C]=O + [NH]CF | 4.397
H: COC(=O)NC(N)=O | COC(=O)N[C]=O + [NH2] | 4.542

substituent: molecule | product | bond dissociation enthalpy (eV)
acetyl: CC(=O)c1ccc2nc(-c3ccccc3)[nH]c2c1 | CC(=O)c1[c]c2[nH]c(-c3ccccc3)nc2cc1 + [H] | 4.906
ethyl: CCc1ccc2nc(-c3ccccc3)[nH]c2c1 | CCc1[c]c2[nH]c(-c3ccccc3)nc2cc1 + [H] | 4.915
methoxy: COc1ccc2nc(-c3ccccc3)[nH]c2c1 | COc1[c]c2[nH]c(-c3ccccc3)nc2cc1 + [H] | 4.926
hydroxymethyl: OCc1ccc2nc(-c3ccccc3)[nH]c2c1 | OCc1[c]c2[nH]c(-c3ccccc3)nc2cc1 + [H] | 4.944
chloro: Clc1ccc2nc(-c3ccccc3)[nH]c2c1 | Clc1[c]c2[nH]c(-c3ccccc3)nc2cc1 + [H] | 4.994